# Reaction thermochemistry (calculated, isolated molecules, 298.15 K, machine-learned potential, ±3 kJ/mol)

reaction: reaction enthalpy (kJ/mol)
- C#CCC=CCOC=C + chlorine (ClCl) → C#CCC=CC(Cl)OC=C + hydrogen chloride (Cl): -126.6
- C#CCC=CCOC=C + chlorine (ClCl) → C#CC(Cl)C=CCOC=C + hydrogen chloride (Cl): -106.1
- CCc1ncno1 + nitric acid (O[N+](=O)[O-]) → CCc1nc([N+](=O)[O-])no1 + water (O): -77.6
- CCc1ncno1 + chlorine (ClCl) → ClCCc1ncno1 + hydrogen chloride (Cl): -114.6
- COc1ccc(S)nc1 + chlorine (ClCl) → COc1cnc(S)c(Cl)c1 + hydrogen chloride (Cl): -118.4
- COc1ccc(S)nc1 + nitric acid (O[N+](=O)[O-]) → COc1cnc(S)cc1[N+](=O)[O-] + water (O): -93.6
- Cc1nccc(N)n1 + nitric acid (O[N+](=O)[O-]) → Cc1ncc([N+](=O)[O-])c(N)n1 + water (O): -129.1
- Cc1nccc(N)n1 + nitric acid (O[N+](=O)[O-]) → Cc1nc(N)cc([N+](=O)[O-])n1 + water (O): -118.9
- CCCC=CCC(N)=O + hydrogen bromide (Br) → CCCC(Br)CCC(N)=O: -79.5
- CCCC=CCC(N)=O + hydrogen chloride (Cl) → CCCC(Cl)CCC(N)=O: -70.5
- C=CC(C)CCBr + hydrogen bromide (Br) → CC(Br)C(C)CCBr: -72.9
- C=CC(C)CCBr + chlorine (ClCl) → C=CC(CCl)CCBr + hydrogen chloride (Cl): -117.3